**Reaction enthalpies from bond strengths, calculated (gas phase, 298.15 K, bond dissociation enthalpies in kJ/mol, machine-learned potential, ±2 kJ/mol)**

C=COC(=O)COC + hydrogen fluoride (F) → C=CF + COCC(=O)O; broken C-O in C=COC(=O)COC 425, F-H in hydrogen fluoride (F) 570; formed C-F in C=CF 519, O-H in COCC(=O)O 462; ΔH 995 - 981 = 14 kJ/mol

C=COC(=O)CS + water (O) → C=COC(=O)CO + hydrogen sulfide (S); broken C-S in C=COC(=O)CS 286, O-H in water (O) 496; formed C-O in C=COC(=O)CO 378, S-H in hydrogen sulfide (S) 380; ΔH 782 - 758 = 24 kJ/mol